Bond dissociation enthalpies of NC(C(=O)O)C(=O)OCCc1ccccc1, computed (isolated molecules, 298.15 K, some bonds left out, machine-learned potential, ±3 kJ/mol)

{"bond": "C-C", "radicals_formed": "N[CH]C(=O)OCCc1ccccc1 + O=[C]O", "bond_dissociation_enthalpy_kj_per_mol": 299.6}
{"bond": "C-C", "radicals_formed": "N[CH]C(=O)O + O=[C]OCCc1ccccc1", "bond_dissociation_enthalpy_kj_per_mol": 300.7}
{"bond": "C-H", "radicals_formed": "N[C](C(=O)O)C(=O)OCCc1ccccc1 + [H]", "bond_dissociation_enthalpy_kj_per_mol": 318.0}
{"bond": "C-C", "radicals_formed": "[CH2]OC(=O)C(N)C(=O)O + [CH2]c1ccccc1", "bond_dissociation_enthalpy_kj_per_mol": 331.9}
{"bond": "C-N", "radicals_formed": "[NH2] + O=C(O)[CH]C(=O)OCCc1ccccc1", "bond_dissociation_enthalpy_kj_per_mol": 332.7}
{"bond": "C-H", "radicals_formed": "NC(C(=O)O)C(=O)OC[CH]c1ccccc1 + [H]", "bond_dissociation_enthalpy_kj_per_mol": 374.4}
{"bond": "C-O", "radicals_formed": "NC(C([O])=O)C(=O)O + [CH2]Cc1ccccc1", "bond_dissociation_enthalpy_kj_per_mol": 388.5}
{"bond": "C-H", "radicals_formed": "NC(C(=O)O)C(=O)O[CH]Cc1ccccc1 + [H]", "bond_dissociation_enthalpy_kj_per_mol": 418.9}
{"bond": "C-O", "radicals_formed": "NC([C]=O)C(=O)O + [O]CCc1ccccc1", "bond_dissociation_enthalpy_kj_per_mol": 424.2}
{"bond": "N-H", "radicals_formed": "[NH]C(C(=O)O)C(=O)OCCc1ccccc1 + [H]", "bond_dissociation_enthalpy_kj_per_mol": 429.4}
{"bond": "C-C", "radicals_formed": "[CH2]COC(=O)C(N)C(=O)O + [c]1ccccc1", "bond_dissociation_enthalpy_kj_per_mol": 436.8}
{"bond": "C-O", "radicals_formed": "NC([C]=O)C(=O)OCCc1ccccc1 + [OH]", "bond_dissociation_enthalpy_kj_per_mol": 459.0}
{"bond": "C-H", "radicals_formed": "NC(C(=O)O)C(=O)OCCc1cc[c]cc1 + [H]", "bond_dissociation_enthalpy_kj_per_mol": 472.4}
{"bond": "C-H", "radicals_formed": "NC(C(=O)O)C(=O)OCCc1c[c]ccc1 + [H]", "bond_dissociation_enthalpy_kj_per_mol": 472.6}
{"bond": "C-H", "radicals_formed": "NC(C(=O)O)C(=O)OCCc1[c]cccc1 + [H]", "bond_dissociation_enthalpy_kj_per_mol": 475.3}